**Calculated reaction thermochemistry (gas phase, 298.15 K, ±0.4 kcal/mol)**

reaction                                     reaction enthalpy (kcal/mol)
CC=C=CS + hydrogen, [H][H] → CCC=CS          -40.4
CC=C=CS + water, O → CCC(O)=CS               -30.3
CC=C=CS + hydrogen bromide, Br → CC(Br)C=CS  -29.2
CC=C=CS + bromine, BrBr → CC=C(Br)C(S)Br     -37.1